# Calculated reaction enthalpies from bond strengths (isolated molecules, 298.15 K, bond dissociation enthalpies in kcal/mol, ±0.6 kcal/mol)

CCOC1(OC)CSCOC1CC + ClCl -> CCOC1(OCCl)CSCOC1CC + Cl: ΔH -27.4 kcal/mol
  broken: C-H in CCOC1(OC)CSCOC1CC 96.6, Cl-Cl in ClCl 57.8
  formed: C-Cl in CCOC1(OCCl)CSCOC1CC 78.8, H-Cl in Cl 103.0

O=C(CBr)CC(F)(F)F + O -> OCC(F)(F)F + O=CCBr: ΔH 17.1 kcal/mol
  broken: C-C in O=C(CBr)CC(F)(F)F 82.3, O-H in O 118.6
  formed: C-O in OCC(F)(F)F 95.1, C-H in O=CCBr 88.7